Calculated bond lengths and angles (isolated molecules, atoms numbered as in the SMILES, hydrogens last)

**C#CNCc1ccccc1N**

bond	length (Å)
C1#C2	1.206
C2-N3	1.355
N3-C4	1.476
C4-C5	1.498
C5:C6	1.391
C6:C7	1.390
C7:C8	1.390
C8:C9	1.388
C9:C10	1.396
C10-N11	1.393
C10:C5	1.405

angle	value (degrees)
C1-C2-N3	177.0
C2-N3-C4	115.6
N3-C4-C5	110.4
C4-C5-C6	120.7
C4-C5-C10	119.9
C6-C5-C10	119.4
C5-C6-C7	121.4
C6-C7-C8	118.9
C7-C8-C9	120.5
C8-C9-C10	120.7
C9-C10-N11	121.2
C9-C10-C5	119.1
N11-C10-C5	119.7

**C#CNN(CCO)c1c(C(N)=O)c(OC)nc2snnc12**

bond	length (Å)
C1#C2	1.205
C2-N3	1.351
N3-N4	1.399
N4-C5	1.462
C5-C6	1.529
C6-O7	1.411
N4-C8	1.356
C8:C9	1.408
C9-C10	1.500
C10-N11	1.351
C10=O12	1.226
C9:C13	1.419
C13-O14	1.345
O14-C15	1.431
C13:N16	1.318
N16:C17	1.336
C17:S18	1.709
S18:N19	1.698
N19:N20	1.279
N20:C21	1.375
C21:C8	1.434
C21:C17	1.396

angle	value (degrees)
C1-C2-N3	178.6
C2-N3-N4	114.7
N3-N4-C5	118.4
N3-N4-C8	117.6
C5-N4-C8	123.9
N4-C5-C6	112.5
C5-C6-O7	110.5
N4-C8-C9	122.9
N4-C8-C21	121.5
C9-C8-C21	115.5
C8-C9-C10	120.0
C8-C9-C13	118.5
C10-C9-C13	120.5
C9-C10-N11	117.8

**C#CNN[C@@]1(C)CCCS1**

bond	length (Å)
C1#C2	1.206
C2-N3	1.351
N3-N4	1.415
N4-C5	1.456
C5-C6	1.520
C5-C7	1.531
C7-C8	1.519
C8-C9	1.523
C9-S10	1.818
S10-C5	1.868

angle	value (degrees)
C1-C2-N3	177.3
C2-N3-N4	115.6
N3-N4-C5	115.0
N4-C5-C6	106.7
N4-C5-C7	111.2
N4-C5-S10	112.7
C6-C5-C7	112.5
C6-C5-S10	109.2
C7-C5-S10	104.6
C5-C7-C8	108.4
C7-C8-C9	105.8
C8-C9-S10	104.9
C9-S10-C5	94.6

**C#CNN[C@@]1(NC)Cc2c(CO)cccc2[C@H]1P(C)C**

bond	length (Å)
C1#C2	1.206
C2-N3	1.356
N3-N4	1.432
N4-C5	1.459
C5-N6	1.463
N6-C7	1.459
C5-C8	1.551
C8-C9	1.502
C9:C10	1.393
C10-C11	1.508
C11-O12	1.414
C10:C13	1.394
C13:C14	1.394
C14:C15	1.391
C15:C16	1.392
C16-C17	1.501
C17-P18	1.878
P18-C19	1.838
P18-C20	1.836
C17-C5	1.558
C16:C9	1.393

angle	value (degrees)
C1-C2-N3	177.0
C2-N3-N4	117.1
N3-N4-C5	111.6
N4-C5-N6	109.3
N4-C5-C8	109.4
N4-C5-C17	110.1
N6-C5-C8	114.4
N6-C5-C17	108.9
C8-C5-C17	104.7
C5-N6-C7	116.6
C5-C8-C9	103.9
C8-C9-C10	127.9
C8-C9-C16	110.8
C10-C9-C16	121.3

**C#CNNc1cc(C(N)=O)ccc1S(C)(=O)=O**

bond	length (Å)
C1#C2	1.205
C2-N3	1.358
N3-N4	1.411
N4-C5	1.401
C5:C6	1.395
C6:C7	1.391
C7-C8	1.500
C8-N9	1.363
C8=O10	1.215
C7:C11	1.393
C11:C12	1.384
C12:C13	1.393
C13-S14	1.762
S14-C15	1.764
S14=O16	1.430
S14=O17	1.441
C13:C5	1.406

angle	value (degrees)
C1-C2-N3	175.8
C2-N3-N4	116.0
N3-N4-C5	114.7
N4-C5-C6	121.6
N4-C5-C13	120.3
C6-C5-C13	118.1
C5-C6-C7	120.6
C6-C7-C8	121.6
C6-C7-C11	120.9
C8-C7-C11	117.5
C7-C8-N9	115.9
C7-C8-O10	121.6
N9-C8-O10	122.6
C7-C11-C12	119.1

**C#CNNc1cc(OC)c2c3c(c(NC)c(B(O)O)c2c1)CC3**

bond	length (Å)
C1#C2	1.206
C2-N3	1.355
N3-N4	1.410
N4-C5	1.416
C5:C6	1.419
C6:C7	1.369
C7-O8	1.359
O8-C9	1.413
C7:C10	1.421
C10:C11	1.401
C11:C12	1.369
C12:C13	1.410
C13-N14	1.387
N14-C15	1.449
C13:C16	1.404
C16-B17	1.566
B17-O18	1.379
B17-O19	1.359
C16:C20	1.434
C20:C21	1.425
C12-C22	1.523
C22-C23	1.570
C21:C5	1.367
C20:C10	1.423
C23-C11	1.512

angle	value (degrees)
C1-C2-N3	177.3
C2-N3-N4	116.5
N3-N4-C5	114.9
N4-C5-C6	115.2
N4-C5-C21	122.9
C6-C5-C21	121.8
C5-C6-C7	119.0
C6-C7-O8	124.6
C6-C7-C10	120.8
O8-C7-C10	114.6
C7-O8-C9	116.7
C7-C10-C11	124.3
C7-C10-C20	120.0
C11-C10-C20	115.7